**Tautomers (calculated, isolated molecules, 298.15 K, ±0.5 kcal/mol)**

tautomer A	tautomer B	ΔH (A to B) (kcal/mol)	ΔG (A to B) (kcal/mol)
N#CCOC(=O)CC(F)(F)F	N#CCOC(O)=CC(F)(F)F	22.4	22.7
N#CCOC(=O)CC(N)=O	N#CCOC(O)=CC(=N)O	24.2	25.3
N#CCOC(=O)CC(N)=O	N#CCOC(O)=CC(N)=O	9.5	10.1
N#CCOC(=O)CC(N)=O	N#CCOC(=O)C=C(N)O	5.5	6.3
N#CCOC(=O)CC(N)=O	N#CCOC(=O)CC(=N)O	12.9	12.9
N#CCOC(=O)CCO	N#CCOC(O)=CCO	25.1	24.9
N#CCOC(=O)CCc1ccccc1	N#CCOC(O)=CCc1ccccc1	25.3	25.1
N#CCOC(=O)CCl	N#CCOC(O)=CCl	21.8	22.1
N#CCOC(=O)CN	N#CCOC(O)C=N	19.1	19.9
N#CCOC(=O)CN	N#CCOC(O)=CN	25.3	25.8